Isomers of C10H16O3, computed (isolated molecules, 298.15 K, machine-learned potential, ±0.2 kcal/mol):

| isomer | ΔH relative to the lowest isomer listed (kcal/mol) |
| --- | --- |
| O=C(C[C@H]1CO1)C[C@@H](O)C1CCC1 | 0.1 |
| O=C(C[C@H]1CO1)C[C@H](O)C1CCC1 | 0.0 |